**Conformers, calculated (isolated molecules, atoms numbered as in the SMILES, hydrogens last, from a machine-learned potential, ±0.004 eV)**

CS(=O)(=O)CCC=O

conformer: shape, energy above the lowest (eV)
- 1: C1-S2-C5-C6 -180°; S2-C5-C6-C7 -180°; C5-C6-C7-O8 0°, 0.000
- 2: C1-S2-C5-C6 -104°; S2-C5-C6-C7 75°; C5-C6-C7-O8 7°, 0.012
- 3: C1-S2-C5-C6 95°; S2-C5-C6-C7 -80°; C5-C6-C7-O8 -4°, 0.012
- 4: C1-S2-C5-C6 -71°; S2-C5-C6-C7 -173°; C5-C6-C7-O8 -1°, 0.056
- 5: C1-S2-C5-C6 -53°; S2-C5-C6-C7 -53°; C5-C6-C7-O8 133°, 0.114

16
CS(=O)(=O)CCC=O conformer 1, 0.000 eV
C -1.9348 -1.5042 0.7381
S -0.4415 -0.6439 1.1155
O 0.5689 -1.6136 1.4267
O -0.7488 0.3935 2.0579
C -0.0085 0.1271 -0.4226
C 1.2777 0.9097 -0.2374
C 1.7006 1.5946 -1.5054
O 1.0862 1.5333 -2.5422
H -2.6888 -0.7906 0.4182
H -1.7373 -2.2508 -0.0256
H -2.2394 -1.9839 1.6653
H 0.1057 -0.6551 -1.1709
H -0.8310 0.7793 -0.7108
H 1.1657 1.6688 0.5409
H 2.0912 0.2574 0.0899
H 2.6338 2.1784 -1.4376

16
CS(=O)(=O)CCC=O conformer 2, 0.012 eV
C 0.6726 0.2175 -1.9707
S 0.4140 1.2104 -0.5365
O -0.9627 1.6210 -0.5155
O 1.4562 2.1953 -0.4972
C 0.6791 0.1110 0.8614
C -0.6114 -0.3319 1.5223
C -1.3768 -1.3619 0.7434
O -0.9582 -1.9058 -0.2506
H 0.4752 0.8752 -2.8140
H 1.7080 -0.1111 -1.9837
H -0.0132 -0.6227 -1.9555
H 1.2682 -0.7340 0.5084
H 1.2876 0.7029 1.5419
H -1.2707 0.5194 1.6962
H -0.3982 -0.7653 2.5041
H -2.3698 -1.6201 1.1462

16
CS(=O)(=O)CCC=O conformer 3, 0.012 eV
C 0.3815 1.9376 0.5733
S 0.9806 0.8164 -0.6487
O 0.1466 0.9347 -1.8127
O 2.3970 1.0154 -0.7564
C 0.7464 -0.8285 0.0269
C -0.5420 -1.4975 -0.4103
C -1.7591 -1.0591 0.3499
O -1.7349 -0.2938 1.2842
H -0.6731 1.7607 0.7502
H 0.5534 2.9259 0.1530
H 0.9605 1.8080 1.4830
H 0.8280 -0.7533 1.1101
H 1.6133 -1.3670 -0.3517
H -0.7238 -1.3228 -1.4725
H -0.4619 -2.5814 -0.2873
H -2.7124 -1.4953 0.0091

16
CS(=O)(=O)CCC=O conformer 4, 0.056 eV
C 1.7911 1.1335 0.6558
S 0.0499 1.4365 0.6364
O -0.2534 2.1837 -0.5508
O -0.3172 1.9449 1.9238
C -0.6782 -0.1734 0.4689
C -0.4687 -0.7790 -0.9040
C -1.2323 -2.0637 -1.0796
O -1.9155 -2.5638 -0.2209
H 2.0981 0.6769 -0.2807
H 2.0376 0.5091 1.5098
H 2.2525 2.1127 0.7595
H -0.2941 -0.7994 1.2724
H -1.7365 -0.0012 0.6656
H -0.7852 -0.0809 -1.6824
H 0.5843 -0.9957 -1.1041
H -1.1324 -2.5401 -2.0698

CS(=O)(=O)CCCC(=O)O

- 1: C1-S2-C5-C6 171°; S2-C5-C6-C7 67°; C5-C6-C7-C8 64°; C6-C7-C8-O9 2°; C7-C8-O10-H20 180°, 0.000
- 2: C1-S2-C5-C6 -62°; S2-C5-C6-C7 -60°; C5-C6-C7-C8 93°; C6-C7-C8-O9 20°; C7-C8-O10-H20 -180°, 0.007
- 3: C1-S2-C5-C6 -73°; S2-C5-C6-C7 -78°; C5-C6-C7-C8 -69°; C6-C7-C8-O9 -1°; C7-C8-O10-H20 -180°, 0.041
- 4: C1-S2-C5-C6 -68°; S2-C5-C6-C7 -76°; C5-C6-C7-C8 178°; C6-C7-C8-O9 -7°; C7-C8-O10-H20 179°, 0.063
- 5: C1-S2-C5-C6 173°; S2-C5-C6-C7 71°; C5-C6-C7-C8 173°; C6-C7-C8-O9 -2°; C7-C8-O10-H20 -180°, 0.065

CS(=O)(=O)CCCN

- 1: C1-S2-C5-C6 167°; S2-C5-C6-C7 59°; C5-C6-C7-N8 50°; C6-C7-N8-H18 -88°, 0.000
- 2: C1-S2-C5-C6 177°; S2-C5-C6-C7 -179°; C5-C6-C7-N8 60°; C6-C7-N8-H18 -173°, 0.021
- 3: C1-S2-C5-C6 -93°; S2-C5-C6-C7 66°; C5-C6-C7-N8 53°; C6-C7-N8-H18 -180°, 0.041
- 4: C1-S2-C5-C6 -70°; S2-C5-C6-C7 178°; C5-C6-C7-N8 -64°; C6-C7-N8-H18 -73°, 0.042
- 5: C1-S2-C5-C6 -72°; S2-C5-C6-C7 -84°; C5-C6-C7-N8 -63°; C6-C7-N8-H18 164°, 0.059

19
CS(=O)(=O)CCCN conformer 1, 0.000 eV
C 2.8136 -0.1365 0.2972
S 1.2439 0.5027 -0.2000
O 1.2290 1.9101 0.0791
O 0.9968 0.0432 -1.5411
C 0.0959 -0.3019 0.8909
C -1.2857 0.3438 0.8398
C -1.9320 0.3330 -0.5417
N -1.8977 -1.0088 -1.1247
H 3.5342 0.2955 -0.3932
H 3.0263 0.1808 1.3138
H 2.8085 -1.2192 0.2068
H 0.5188 -0.2298 1.8928
H 0.0541 -1.3471 0.5867
H -1.9147 -0.2194 1.5298
H -1.2165 1.3694 1.2025
H -2.9722 0.6353 -0.4258
H -1.4470 1.0790 -1.1768
H -1.0239 -1.1258 -1.6238
H -2.6313 -1.1042 -1.8123

19
CS(=O)(=O)CCCN conformer 2, 0.021 eV
C -2.7693 -1.0270 0.6171
S -1.1288 -0.8471 1.2482
O -1.1529 0.1745 2.2564
O -0.6334 -2.1549 1.5730
C -0.2198 -0.2350 -0.1447
C 1.2231 0.0418 0.2530
C 2.0235 0.5852 -0.9208
N 1.4431 1.8406 -1.3949
H -2.7598 -1.7263 -0.2139
H -3.3609 -1.4254 1.4379
H -3.1452 -0.0532 0.3174
H -0.2788 -0.9982 -0.9215
H -0.7096 0.6740 -0.4897
H 1.2355 0.7621 1.0733
H 1.6858 -0.8744 0.6200
H 3.0712 0.6759 -0.6172
H 1.9888 -0.1297 -1.7445
H 1.9023 2.1472 -2.2412
H 1.5852 2.5699 -0.7079

19
CS(=O)(=O)CCCN conformer 3, 0.041 eV
C -2.0915 0.3693 0.3508
S -0.7590 0.9645 1.3472
O -0.4274 -0.0530 2.3061
O -1.1185 2.2791 1.7966
C 0.6093 1.1435 0.2144
C 1.5207 -0.0724 0.1191
C 0.8811 -1.3205 -0.4687
N 0.2697 -1.0277 -1.7663
H -2.9082 0.1766 1.0424
H -1.7894 -0.5363 -0.1654
H -2.3669 1.1429 -0.3600
H 0.1815 1.4164 -0.7493
H 1.1474 2.0046 0.6095
H 2.3766 0.2145 -0.4981
H 1.9045 -0.3089 1.1106
H 1.6439 -2.1037 -0.5157
H 0.1033 -1.6809 0.2043
H -0.1595 -1.8597 -2.1484
H 0.9824 -0.7481 -2.4291

19
CS(=O)(=O)CCCN conformer 4, 0.042 eV
C -0.6573 1.2742 2.1278
S 0.3314 -0.1892 2.0431
O -0.4980 -1.3019 2.4104
O 1.5450 0.0675 2.7625
C 0.7433 -0.3382 0.3268
C -0.4304 -0.7120 -0.5624
C -0.0110 -0.7817 -2.0237
N 0.4099 0.5387 -2.4901
H -0.8965 1.4010 3.1809
H -1.5676 1.1382 1.5519
H -0.0768 2.1194 1.7689
H 1.2088 0.5966 0.0189
H 1.5088 -1.1167 0.3205
H -0.8393 -1.6689 -0.2409
H -1.2311 0.0258 -0.4638
H 0.8394 -1.4579 -2.1217
H -0.8309 -1.2096 -2.6091
H -0.3957 1.1408 -2.6018
H 0.8480 0.4739 -3.3982

CS(=O)(=O)CCO

- 1: C1-S2-C5-C6 -75°; S2-C5-C6-O7 -70°; C5-C6-O7-H15 56°; hydrogen bond O7-H···O3 2.02 Å, 0.000
- 2: C1-S2-C5-C6 -167°; S2-C5-C6-O7 76°; C5-C6-O7-H15 -60°; hydrogen bond O7-H···O4 2.08 Å, 0.001
- 3: C1-S2-C5-C6 76°; S2-C5-C6-O7 -72°; C5-C6-O7-H15 176°, 0.041
- 4: C1-S2-C5-C6 -180°; S2-C5-C6-O7 -179°; C5-C6-O7-H15 -178°, 0.121
- 5: C1-S2-C5-C6 -75°; S2-C5-C6-O7 178°; C5-C6-O7-H15 172°, 0.137

15
CS(=O)(=O)CCO conformer 1, 0.000 eV
C 1.9100 -0.1111 0.2683
S 0.3858 -0.9424 0.5956
O -0.1471 -0.3983 1.8192
O 0.6185 -2.3500 0.4837
C -0.6869 -0.4401 -0.7268
C -1.1950 0.9894 -0.5748
O -2.1147 1.1262 0.4768
H 1.7527 0.9634 0.2674
H 2.3132 -0.4602 -0.6778
H 2.5700 -0.3911 1.0859
H -0.1386 -0.5916 -1.6568
H -1.5158 -1.1474 -0.6867
H -0.3522 1.6809 -0.4634
H -1.7193 1.2641 -1.4882
H -1.6805 0.8081 1.2774

15
CS(=O)(=O)CCO conformer 2, 0.001 eV
C 0.7348 -2.0105 -0.6333
S -0.0288 -0.8378 0.4397
O -1.2863 -1.3737 0.8693
O 0.9431 -0.4427 1.4271
C -0.3445 0.5745 -0.5901
C -0.7050 1.7666 0.2970
O 0.4258 2.3262 0.9193
H 1.6680 -1.6012 -1.0089
H 0.0488 -2.2560 -1.4391
H 0.9247 -2.8884 -0.0202
H 0.5567 0.7956 -1.1608
H -1.1627 0.3018 -1.2552
H -1.4638 1.4655 1.0249
H -1.1340 2.5446 -0.3304
H 0.8234 1.6354 1.4605

15
CS(=O)(=O)CCO conformer 3, 0.041 eV
C -1.0751 1.1909 -1.0015
S 0.5119 0.4365 -1.1483
O 0.3617 -0.7952 -1.8701
O 1.4308 1.4348 -1.6142
C 1.0013 0.0317 0.5179
C 0.3084 -1.1790 1.0948
O -1.0411 -0.8267 1.3685
H -0.9834 2.0887 -0.3969
H -1.7644 0.4817 -0.5568
H -1.3645 1.4474 -2.0180
H 2.0714 -0.1505 0.4164
H 0.8554 0.9180 1.1344
H 0.8242 -1.4703 2.0126
H 0.3634 -2.0008 0.3789
H -1.4999 -1.6072 1.6825

15
CS(=O)(=O)CCO conformer 4, 0.121 eV
C 2.3629 -0.0998 -0.0061
S 0.8332 0.7468 0.2341
O 0.7376 1.7846 -0.7516
O 0.7169 1.0717 1.6263
C -0.3810 -0.4895 -0.1471
C -1.7737 0.0900 0.0059
O -2.6665 -0.9724 -0.2917
H 2.4375 -0.4203 -1.0413
H 2.4204 -0.9394 0.6805
H 3.1389 0.6274 0.2214
H -0.2140 -0.8183 -1.1716
H -0.2374 -1.3214 0.5407
H -1.9107 0.4521 1.0260
H -1.9020 0.9247 -0.6847
H -3.5623 -0.6360 -0.2408

CS(=O)(=O)CCS

- 1: C1-S2-C5-C6 -95°; S2-C5-C6-S7 66°; C5-C6-S7-H15 -80°, 0.000
- 2: C1-S2-C5-C6 -178°; S2-C5-C6-S7 179°; C5-C6-S7-H15 70°, 0.007
- 3: C1-S2-C5-C6 178°; S2-C5-C6-S7 -84°; C5-C6-S7-H15 61°, 0.015
- 4: C1-S2-C5-C6 -70°; S2-C5-C6-S7 -179°; C5-C6-S7-H15 66°, 0.023
- 5: C1-S2-C5-C6 -180°; S2-C5-C6-S7 -180°; C5-C6-S7-H15 -180°, 0.045

15
CS(=O)(=O)CCS conformer 1, 0.000 eV
C -0.5916 1.0856 -1.4788
S -0.9747 -0.3928 -0.5931
O -2.4033 -0.4996 -0.5331
O -0.1946 -1.4642 -1.1489
C -0.3975 -0.0982 1.0757
C 0.9995 -0.6229 1.3591
S 2.3463 0.1911 0.4579
H -0.9046 0.8969 -2.5034
H -1.1624 1.9066 -1.0544
H 0.4764 1.2741 -1.4243
H -1.1328 -0.6225 1.6885
H -0.4887 0.9703 1.2685
H 1.0466 -1.6901 1.1631
H 1.2214 -0.4632 2.4131
H 2.1601 -0.4710 -0.6899

15
CS(=O)(=O)CCS conformer 2, 0.007 eV
C 0.5845 2.2712 0.1903
S 0.8825 0.6473 -0.4352
O 0.6576 0.6673 -1.8518
O 2.1391 0.1910 0.0843
C -0.4052 -0.3325 0.3095
C -0.2390 -1.7826 -0.1153
S -1.5009 -2.8569 0.6138
H 1.3508 2.9003 -0.2567
H 0.6848 2.2657 1.2718
H -0.4020 2.6014 -0.1221
H -1.3571 0.0759 -0.0290
H -0.3231 -0.2273 1.3901
H -0.2542 -1.8727 -1.1982
H 0.7147 -2.1680 0.2400
H -2.5325 -2.3801 -0.0916

15
CS(=O)(=O)CCS conformer 3, 0.015 eV
C 1.9003 0.0250 -1.2224
S 0.1671 0.1769 -0.9286
O -0.1532 1.5761 -0.8889
O -0.5226 -0.6798 -1.8488
C -0.0357 -0.5095 0.7018
C -1.4909 -0.4050 1.1476
S -1.9469 1.1881 1.8778
H 2.1809 -1.0240 -1.1919
H 2.4423 0.6096 -0.4847
H 2.0635 0.4299 -2.2187
H 0.2706 -1.5527 0.6159
H 0.6281 0.0222 1.3820
H -1.6660 -1.1304 1.9395
H -2.1576 -0.6537 0.3240
H -1.6799 1.9272 0.7956

15
CS(=O)(=O)CCS conformer 4, 0.023 eV
C 1.8879 -0.6959 -0.5087
S 0.6652 0.4226 -1.1226
O 1.3243 1.6495 -1.4583
O -0.1156 -0.2727 -2.1052
C -0.3824 0.7456 0.2800
C -1.2244 -0.4487 0.6902
S -2.3093 -0.0757 2.0933
H 2.4419 -0.2183 0.2943
H 1.4146 -1.6170 -0.1809
H 2.5445 -0.8954 -1.3523
H 0.2487 1.1083 1.0899
H -1.0060 1.5737 -0.0605
H -0.5980 -1.2682 1.0408
H -1.8068 -0.8125 -0.1514
H -3.0847 0.8049 1.4512

CS(=O)(=O)CCc1ccc(C#N)cc1

- 1: C1-S2-C5-C6 85°; S2-C5-C6-C7 -67°; C5-C6-C7-C8 107°, 0.000
- 2: C1-S2-C5-C6 180°; S2-C5-C6-C7 180°; C5-C6-C7-C8 -89°, 0.019
- 3: C1-S2-C5-C6 -69°; S2-C5-C6-C7 -176°; C5-C6-C7-C8 87°, 0.049
- 4: C1-S2-C5-C6 171°; S2-C5-C6-C7 77°; C5-C6-C7-C8 80°, 0.069
- 5: C1-S2-C5-C6 -74°; S2-C5-C6-C7 -90°; C5-C6-C7-C8 -82°, 0.113